Effects of one substituent (calculated, isolated molecules, 298.15 K, machine-learned potential, ±0.5 kcal/mol):

**Bond dissociation enthalpy**

substituent: molecule; product; bond dissociation enthalpy (kcal/mol)
- fluoro: O=C(OCF)c1cccc(Cc2ccccc2)c1; O=[C]c1cccc(Cc2ccccc2)c1 + [O]CF; 94.8
- chloro: O=C(OCCl)c1cccc(Cc2ccccc2)c1; O=[C]c1cccc(Cc2ccccc2)c1 + [O]CCl; 96.7
- bromo: O=C(OCBr)c1cccc(Cc2ccccc2)c1; O=[C]c1cccc(Cc2ccccc2)c1 + [O]CBr; 96.8
- amino: NCOC(=O)c1cccc(Cc2ccccc2)c1; NC[O] + O=[C]c1cccc(Cc2ccccc2)c1; 99.5
- hydroxy: O=C(OCO)c1cccc(Cc2ccccc2)c1; O=[C]c1cccc(Cc2ccccc2)c1 + [O]CO; 99.5
- mercapto: O=C(OCS)c1cccc(Cc2ccccc2)c1; O=[C]c1cccc(Cc2ccccc2)c1 + [O]CS; 99.7
- H: COC(=O)c1cccc(Cc2ccccc2)c1; C[O] + O=[C]c1cccc(Cc2ccccc2)c1; 100.5
- methyl: CCOC(=O)c1cccc(Cc2ccccc2)c1; CC[O] + O=[C]c1cccc(Cc2ccccc2)c1; 100.5

substituent: molecule; product; bond dissociation enthalpy (kcal/mol)
- aminomethyl: NCc1ccc2ccc(F)nc2c1; NCc1c[c]c2ccc(F)nc2c1 + [H]; 112.8
- methyl: Cc1ccc2ccc(F)nc2c1; Cc1c[c]c2ccc(F)nc2c1 + [H]; 112.9
- H: Fc1ccc2ccccc2n1; Fc1ccc2[c]cccc2n1 + [H]; 113.0
- acetamido: CC(=O)Nc1ccc2ccc(F)nc2c1; CC(=O)Nc1c[c]c2ccc(F)nc2c1 + [H]; 113.1
- bromo: Fc1ccc2ccc(Br)cc2n1; Fc1ccc2[c]cc(Br)cc2n1 + [H]; 113.2
- hydroxy: Oc1ccc2ccc(F)nc2c1; Oc1c[c]c2ccc(F)nc2c1 + [H]; 113.2
- methylsulfonyl: CS(=O)(=O)c1ccc2ccc(F)nc2c1; CS(=O)(=O)c1c[c]c2ccc(F)nc2c1 + [H]; 113.4
- trifluoromethyl: Fc1ccc2ccc(C(F)(F)F)cc2n1; Fc1ccc2[c]cc(C(F)(F)F)cc2n1 + [H]; 113.6

**Deprotonation enthalpy**

substituent: molecule; product; deprotonation enthalpy (kcal/mol)
- cyanomethyl: N#CCC(N)CF; N#CCC([NH-])CF; 375.4
- ethynyl: C#CC(N)CF; C#CC([NH-])CF; 382.4
- 2-oxopropyl: CC(=O)CC(N)CF; CC(=O)CC([NH-])CF; 382.8
- aminomethyl: NCC(N)CF; [NH-]C(CN)CF; 383.2
- allyl: C=CCC(N)CF; C=CCC([NH-])CF; 385.1
- H: NCCF; [NH-]CCF; 391.2